Calculated geometry (gas phase, Å, at the energy minimum)

C=C[C@H](N)O/C=C/C(N)=O, C6H10N2O2:

Rotational constants (GHz): 2.636, 0.651, 0.596

20
C6H10N2O2
C 2.0878 0.0916 -1.1321
C 1.0375 0.7664 -1.5893
C 0.0705 1.5275 -0.7288
N 0.1384 2.9129 -1.0541
O 0.3395 1.3406 0.6770
C -0.1321 0.2322 1.2682
C -0.7080 -0.8344 0.6973
C -1.1673 -1.9245 1.5835
N -1.7152 -2.9912 0.9288
O -1.0939 -1.8899 2.7997
H 2.7617 -0.4084 -1.8117
H 2.2955 0.0243 -0.0739
H 0.8373 0.8329 -2.6511
H -0.9516 1.1821 -0.9054
H -0.5039 3.4493 -0.4883
H 1.0737 3.2664 -0.9067
H -0.0070 0.2589 2.3420
H -0.8198 -0.9383 -0.3714
H -1.6104 -3.0960 -0.0616
H -1.9327 -3.8023 1.4780

NCCNc1cccc(C(N)=O)c1, C9H13N3O:

Rotational constants (GHz): 1.546, 0.395, 0.323

26
C9H13N3O
N -1.5878 0.3862 -3.7569
C -2.4624 -0.0621 -2.6729
C -1.6298 -0.3899 -1.4480
N -0.8508 0.7726 -1.0841
C 0.1264 0.6734 -0.1083
C 1.1163 1.6652 -0.0199
C 2.0888 1.6069 0.9620
C 2.0980 0.5710 1.8939
C 1.1156 -0.4123 1.8182
C 1.0511 -1.5650 2.7702
N 1.7461 -1.4181 3.9376
O 0.4349 -2.5837 2.5161
C 0.1440 -0.3690 0.8198
H -1.0642 -0.3937 -4.1332
H -2.1277 0.7723 -4.5179
H -3.0710 -0.9341 -2.9292
H -3.1381 0.7577 -2.4300
H -2.2931 -0.6689 -0.6281
H -0.9885 -1.2584 -1.6558
H -0.5623 1.2840 -1.9060
H 1.1140 2.4775 -0.7355
H 2.8538 2.3699 0.9987
H 2.8877 0.5180 2.6293
H 1.5936 -2.1311 4.6280
H 1.9882 -0.5014 4.2618
H -0.5828 -1.1670 0.7904

COc1ccc([C@H](O)[C@H](O)CP(C)C)cc1, C12H19O3P:

Rotational constants (GHz): 0.694, 0.243, 0.210

35
C12H19O3P
C -4.7617 -0.0271 1.9832
O -3.5853 -0.6653 2.4379
C -2.4013 -0.1087 2.0644
C -1.2547 -0.7520 2.5353
C -0.0043 -0.2602 2.2076
C 0.1368 0.8726 1.4005
C 1.5109 1.3428 1.0148
O 1.4364 2.6440 0.4694
C 2.1737 0.3947 0.0113
O 3.4571 0.9642 -0.2286
C 1.3866 0.2441 -1.2825
P 2.2624 -0.8462 -2.4834
C 1.1394 -0.6608 -3.9192
C 1.7196 -2.4866 -1.8667
C -1.0085 1.5076 0.9452
C -2.2782 1.0281 1.2730
H -5.5885 -0.6130 2.3700
H -4.8066 -0.0100 0.8929
H -4.8295 0.9938 2.3633
H -1.3697 -1.6266 3.1591
H 0.8768 -0.7609 2.5899
H 2.1498 1.3514 1.9059
H 2.3149 2.8273 0.1209
H 2.2839 -0.5820 0.4979
H 3.8234 0.5483 -1.0170
H 0.3883 -0.1487 -1.0740
H 1.2733 1.2308 -1.7370
H 1.4067 -1.3843 -4.6883
H 1.2501 0.3372 -4.3408
H 0.0977 -0.8138 -3.6331
H 0.6327 -2.5450 -1.7888
H 2.1545 -2.6732 -0.8854
H 2.0728 -3.2663 -2.5403
H -0.9107 2.3926 0.3338
H -3.1488 1.5511 0.9086

COC(=O)/C=C\[C@H]1C[C@H]1C, C8H12O2:

Rotational constants (GHz): 3.790, 0.561, 0.536

22
C8H12O2
C 1.8146 3.5927 1.6015
O 0.5664 2.9754 1.2801
C 0.6658 1.6861 0.8970
O 1.7248 1.1070 0.8297
C -0.6711 1.1482 0.5935
C -0.9225 -0.1010 0.1709
C 0.0375 -1.1783 -0.0710
C -0.4121 -2.6110 0.1583
C -0.1784 -2.1340 -1.2343
C -1.3231 -1.9755 -2.1987
H 2.2930 3.0725 2.4276
H 1.5722 4.6118 1.8791
H 2.4793 3.5754 0.7417
H -1.4893 1.8392 0.7319
H -1.9643 -0.3425 -0.0078
H 1.0627 -0.9499 0.1660
H -1.4399 -2.7534 0.4624
H 0.2980 -3.2807 0.6182
H 0.7482 -2.4562 -1.6901
H -1.4655 -2.8947 -2.7663
H -2.2590 -1.7642 -1.6845
H -1.1372 -1.1668 -2.9051

CP(C)[C@H]1C[C@H]1/C=C/c1cccs1, C11H15PS:

Rotational constants (GHz): 1.366, 0.266, 0.247

28
C11H15PS
C -3.0782 -2.8382 0.6754
P -1.6566 -1.6768 0.7293
C -0.3456 -2.7737 0.0595
C -2.0309 -0.7240 -0.7734
C -2.6445 0.6445 -0.6463
C -1.2194 0.5207 -1.1112
C -0.1126 0.9544 -0.2452
C 1.0553 1.4134 -0.7167
C 2.1874 1.8383 0.0859
C 3.3876 2.3154 -0.3797
C 4.3033 2.6390 0.6567
C 3.7853 2.4020 1.8968
S 2.1877 1.7859 1.8110
H -3.9994 -2.2951 0.8823
H -3.1638 -3.3276 -0.2963
H -2.9543 -3.5998 1.4447
H -0.1062 -3.5446 0.7916
H 0.5532 -2.1851 -0.1217
H -0.6529 -3.2519 -0.8721
H -2.3386 -1.3059 -1.6366
H -2.7965 1.0223 0.3554
H -3.3892 0.9414 -1.3691
H -1.0499 0.6729 -2.1693
H -0.2704 0.8801 0.8266
H 1.2033 1.4835 -1.7894
H 3.5971 2.4268 -1.4333
H 5.2959 3.0275 0.4907
H 4.2530 2.5549 2.8543

CP(C)[C@H]1C[C@@H]1/C=C/c1cccs1, C11H15PS:

Rotational constants (GHz): 1.748, 0.206, 0.202

28
C11H15PS
C 1.4411 4.3244 0.3895
P 1.6989 2.7857 -0.5801
C 2.8545 1.9135 0.5493
C 0.1677 1.9109 -0.1593
C -1.0014 1.9936 -1.1019
C -0.2209 0.7111 -1.0066
C -0.8203 -0.4545 -0.3443
C -0.5828 -1.7243 -0.7010
C -1.1475 -2.9048 -0.0732
C -0.9155 -4.2095 -0.4304
C -1.6138 -5.1464 0.3776
C -2.3683 -4.5397 1.3386
S -2.2338 -2.8317 1.2665
H 2.3485 4.9272 0.3655
H 0.6377 4.9054 -0.0613
H 1.1857 4.1108 1.4285
H 2.4867 1.9009 1.5764
H 2.9864 0.8872 0.2087
H 3.8268 2.4046 0.5279
H -0.0754 1.8261 0.8957
H -1.9920 2.0032 -0.6713
H -0.8818 2.5804 -2.0012
H 0.4348 0.4899 -1.8396
H -1.4905 -0.2453 0.4857
H 0.0868 -1.9237 -1.5311
H -0.2620 -4.4787 -1.2467
H -1.5571 -6.2164 0.2527
H -2.9923 -5.0000 2.0853